**Reaction thermochemistry, computed (gas phase, 298.15 K, from a machine-learned potential, ±0.7 kcal/mol)**

| reaction | ΔH (kcal/mol) | ΔG (kcal/mol) |
| --- | --- | --- |
| CN(C)c1cccc2ccc(N)cc12 + ClCl → CN(C)c1cccc2c(Cl)cc(N)cc12 + Cl | -29.3 | -28.8 |
| CN(C)c1cccc2ccc(N)cc12 + O[N+](=O)[O-] → CN(C)c1cccc2ccc(N)c([N+](=O)[O-])c12 + O | -25.3 | -23.6 |
| CN(C)c1cccc2ccc(N)cc12 + O[N+](=O)[O-] → CN(C)c1c([N+](=O)[O-])ccc2ccc(N)cc12 + O | -26.5 | -25.3 |
| CN(C)c1cccc2ccc(N)cc12 + ClCl → CN(CCl)c1cccc2ccc(N)cc12 + Cl | -33.7 | -33.3 |
| CN(C)c1cccc2ccc(N)cc12 + ClCl → CN(C)c1ccc(Cl)c2ccc(N)cc12 + Cl | -29.7 | -29.1 |
| CC(=O)Nc1ccc(Br)cc1 + ClCl → O=C(CCl)Nc1ccc(Br)cc1 + Cl | -26.9 | -25.7 |
| CC(=O)Nc1ccc(Br)cc1 + Cl → CC(=O)Nc1ccc(Cl)cc1 + Br | 1.1 | 1.1 |
| CC(=O)Nc1ccc(Br)cc1 + O[N+](=O)[O-] → CC(=O)Nc1ccc(Br)c([N+](=O)[O-])c1 + O | -23.4 | -21.9 |
| CC(=O)Nc1ccc(Br)cc1 + ClCl → CC(=O)Nc1ccc(Br)cc1Cl + Cl | -29.8 | -29.1 |
| CC(=O)Nc1ccc(Br)cc1 + ClCl → CC(=O)Nc1ccc(Br)c(Cl)c1 + Cl | -27.2 | -26.5 |
| CC(=O)Nc1ccc(Br)cc1 + O → CC(=O)O + Nc1ccc(Br)cc1 | 1.2 | -0.1 |
| CC(=O)Nc1ccc(Br)cc1 + O[N+](=O)[O-] → CC(=O)Nc1ccc(Br)cc1[N+](=O)[O-] + O | -29.2 | -27.3 |
| CC(=O)Nc1ccc(Br)cc1 + C → CC + O=CNc1ccc(Br)cc1 | 8.8 | 8.6 |
| CC(=O)C1CN(C(=O)O)CCO1 + O → CC(O)(O)C1CN(C(=O)O)CCO1 | -7.5 | 4.8 |
| CC(=O)C1CN(C(=O)O)CCO1 + CO → COC(=O)N1CCOC(C(C)=O)C1 + O | -4.3 | -3.1 |
| CC(=O)C1CN(C(=O)O)CCO1 + NO → CC(=NO)C1CN(C(=O)O)CCO1 + O | -11.2 | -9.9 |
| CC(=O)C1CN(C(=O)O)CCO1 + CO → COC(C)(O)C1CN(C(=O)O)CCO1 | -10.6 | 3.0 |
| CC(=O)C1CN(C(=O)O)CCO1 + ClCl → CC(=O)C1(Cl)CN(C(=O)O)CCO1 + Cl | -32.7 | -31.7 |
| CC(=O)C1CN(C(=O)O)CCO1 + CN → CN=C(C)C1CN(C(=O)O)CCO1 + O | -1.5 | -0.6 |
| CC(=O)C1CN(C(=O)O)CCO1 + ClCl → CC(=O)C1OCCN(C(=O)O)C1Cl + Cl | -30.8 | -29.8 |
| CC(=O)C1CN(C(=O)O)CCO1 + CN → CNC(=O)N1CCOC(C(C)=O)C1 + O | -3.6 | -2.9 |
| CC(=O)NC1CCOC1=O + O → CC(=O)O + NC1CCOC1=O | 5.9 | 4.5 |
| CC(=O)NC1CCOC1=O + C → CC + O=CNC1CCOC1=O | 9.2 | 9.0 |
| CC(=O)NC1CCOC1=O + ClCl → CC(=O)NC1C(=O)OCC1Cl + Cl | -28.3 | -27.6 |
| CC(=O)NC1CCOC1=O + ClCl → O=C(CCl)NC1CCOC1=O + Cl | -26.0 | -24.9 |
| C=CCC(=O)OCN(C)C + C → C=CC + CC(=O)OCN(C)C | 1.8 | -0.9 |
| C=CCC(=O)OCN(C)C + O → CN(C)COC(=O)CCCO | -9.7 | 2.0 |
| C=CCC(=O)OCN(C)C + C → C=C + CCC(=O)OCN(C)C | 4.4 | 3.1 |
| C=CCC(=O)OCN(C)C + BrBr → CN(C)COC(=O)CC(Br)CBr | -29.2 | -17.1 |
| C=CCC(=O)OCN(C)C + ClCl → C=CCC(=O)OC(Cl)N(C)C + Cl | -31.9 | -31.3 |
| C=CCC(=O)OCN(C)C + O → CC(O)CC(=O)OCN(C)C | -15.4 | -3.7 |
| C=CCC(=O)OCN(C)C + [H][H] → CCCC(=O)OCN(C)C | -31.3 | -22.2 |
| C=CCC(=O)OCN(C)C + Cl → CC(Cl)CC(=O)OCN(C)C | -17.8 | -7.0 |
| COCOC(=O)C(N)C=O + ClCl → NC(C=O)C(=O)OCOCCl + Cl | -30.4 | -29.3 |
| COCOC(=O)C(N)C=O + C → CC=O + COCOC(=O)CN | 3.1 | 0.2 |
| COCOC(=O)C(N)C=O + CO → COCOC(=O)C(N)C(O)OC | -14.8 | -1.2 |
| COCOC(=O)C(N)C=O + C → COCOC(C)=O + NCC=O | 3.0 | -0.3 |
| COCOC(=O)C(N)C=O + [H][H] → COCOC(=O)C(N)CO | -20.1 | -11.4 |
| COCOC(=O)C(N)C=O + ClCl → COCOC(=O)C(N)(Cl)C=O + Cl | -30.8 | -29.6 |
| COCOC(=O)C(N)C=O + CN → CN=CC(N)C(=O)OCOC + O | -3.0 | -2.5 |
| COCOC(=O)C(N)C=O + OO → COCOC(=O)C(N)C(=O)O + O | -88.1 | -86.1 |